Computed reaction thermochemistry (isolated molecules, 298.15 K, ±2 kJ/mol):

| reaction | heat of reaction (kJ/mol) | Gibbs energy of reaction (kJ/mol) |
| --- | --- | --- |
| Cc1cc(N)n[nH]1 + O[N+](=O)[O-] → Cc1[nH]nc(N)c1[N+](=O)[O-] + O | -141 | -131 |
| Cc1cc(N)n[nH]1 + ClCl → Nc1cc(CCl)[nH]n1 + Cl | -109 | -105 |
| Cc1cc(N)n[nH]1 + ClCl → Cc1[nH]nc(N)c1Cl + Cl | -116 | -114 |
| Cc1cc(O)n[nH]1 + ClCl → Cc1[nH]nc(O)c1Cl + Cl | -108 | -106 |
| Cc1cc(O)n[nH]1 + ClCl → Oc1cc(CCl)[nH]n1 + Cl | -108 | -104 |
| Cc1cc(O)n[nH]1 + O[N+](=O)[O-] → Cc1[nH]nc(O)c1[N+](=O)[O-] + O | -132 | -122 |
| Cc1cc(S)n[nH]1 + ClCl → Sc1cc(CCl)[nH]n1 + Cl | -107 | -103 |
| Cc1cc(S)n[nH]1 + ClCl → Cc1[nH]nc(S)c1Cl + Cl | -112 | -111 |
| Cc1cc(S)n[nH]1 + O[N+](=O)[O-] → Cc1[nH]nc(S)c1[N+](=O)[O-] + O | -124 | -114 |